**Computed enthalpies of isomers of C11H18S (gas phase, 298.15 K, ±0.2 kcal/mol)**

| isomer | relative enthalpy (kcal/mol) |
| --- | --- |
| C1C[C@@H]2C[C@@H]3CCS[C@@H]3C[C@H]2C1 | 0.0 |
| C1C[C@@H]2C[C@@H]3CCS[C@H]3C[C@H]2C1 | 0.3 |
| C1C[C@@H]2C[C@@H]3CCS[C@H]3C[C@@H]2C1 | 0.8 |
| C1C[C@@H]2C[C@@H]3CCS[C@@H]3C[C@@H]2C1 | 1.3 |